**Reaction enthalpies from bond strengths (computed, gas phase, 298.15 K, bond dissociation enthalpies in kJ/mol, machine-learned potential, ±2 kJ/mol)**

CC(C#N)CCC(C)(C)C + CCl → CCCC(C)C#N + CC(C)(C)Cl; broken C-C in CC(C#N)CCC(C)(C)C 361, C-Cl in CCl 350; formed C-C in CCCC(C)C#N 376, C-Cl in CC(C)(C)Cl 357; ΔH 711 - 733 = -22 kJ/mol

CC(C#N)CCC(F)(F)F + S → CS + N#CCCCC(F)(F)F; broken C-C in CC(C#N)CCC(F)(F)F 349, S-H in S 380; formed C-S in CS 311, C-H in N#CCCCC(F)(F)F 393; ΔH 729 - 704 = 25 kJ/mol